Calculated conformers (gas phase, atoms numbered as in the SMILES, hydrogens last, from a machine-learned potential, ±0.4 kJ/mol)

COc1ccc([C@H]2C(=O)N[C@H]2[C@H]2CO2)cc1:

conformer	shape	energy above the lowest (kJ/mol)
1	C1-O2-C3-C4 0°; C5-C6-C7-C8 0°; N10-C11-C12-C13 -155°	0.00
2	C1-O2-C3-C4 179°; C5-C6-C7-C8 -5°; N10-C11-C12-C13 -154°	1.33
3	C1-O2-C3-C4 179°; C5-C6-C7-C8 -27°; N10-C11-C12-C13 -39°	8.62

COc1ccc([C@H]2C(=O)N[C@@H]2[C@@H]2CO2)cc1:

conformer	shape	energy above the lowest (kJ/mol)
1	C1-O2-C3-C4 1°; C5-C6-C7-C8 -5°; N10-C11-C12-C13 157°	0.00
2	C1-O2-C3-C4 1°; C5-C6-C7-C8 -16°; N10-C11-C12-C13 155°	0.18
3	C1-O2-C3-C4 -179°; C5-C6-C7-C8 -146°; N10-C11-C12-C13 153°	0.28
4	C1-O2-C3-C4 -179°; C5-C6-C7-C8 39°; N10-C11-C12-C13 153°	1.48
5	C1-O2-C3-C4 -179°; C5-C6-C7-C8 -147°; N10-C11-C12-C13 19°	4.31

CC#C[C@H](O)CC(=O)C[S@](C)=O:

conformer	shape	energy above the lowest (kJ/mol)
1	C3-C4-O5-H17 -152°; C3-C4-C6-C7 54°; C4-C6-C7-O8 -138°; C6-C7-C9-S10 71°; C7-C9-S10-C11 55°; hydrogen bond O5-H···O12 1.90 Å	0.00
2	C3-C4-O5-H17 142°; C3-C4-C6-C7 -170°; C4-C6-C7-O8 112°; C6-C7-C9-S10 109°; C7-C9-S10-C11 60°; hydrogen bond O5-H···O12 1.81 Å	2.14
3	C3-C4-O5-H17 -35°; C3-C4-C6-C7 61°; C4-C6-C7-O8 -106°; C6-C7-C9-S10 -120°; C7-C9-S10-C11 -180°; hydrogen bond O5-H···O12 1.82 Å	4.30
4	C3-C4-O5-H17 42°; C3-C4-C6-C7 175°; C4-C6-C7-O8 -151°; C6-C7-C9-S10 74°; C7-C9-S10-C11 56°	8.74

CC#C[C@H](O)CC(=O)C[S@@](C)=O:

conformer	shape	energy above the lowest (kJ/mol)
1	C3-C4-O5-H17 -34°; C3-C4-C6-C7 56°; C4-C6-C7-O8 -112°; C6-C7-C9-S10 -107°; C7-C9-S10-C11 -41°; hydrogen bond O5-H···O12 1.76 Å	0.00
2	C3-C4-O5-H17 172°; C3-C4-C6-C7 -178°; C4-C6-C7-O8 -2°; C6-C7-C9-S10 -86°; C7-C9-S10-C11 -65°; hydrogen bond O5-H···O8 2.14 Å	4.14
3	C3-C4-O5-H17 -60°; C3-C4-C6-C7 67°; C4-C6-C7-O8 10°; C6-C7-C9-S10 -77°; C7-C9-S10-C11 -52°; hydrogen bond O5-H···O8 2.09 Å	5.18
4	C3-C4-O5-H17 -50°; C3-C4-C6-C7 75°; C4-C6-C7-O8 121°; C6-C7-C9-S10 120°; C7-C9-S10-C11 -170°; hydrogen bond O5-H···O12 1.83 Å	7.26

CP(C)n1nnc([C@H](Cl)C#Cc2ncc(F)nc2C(F)(F)F)n1:

conformer	shape	energy above the lowest (kJ/mol)
1	C1-P2-N4-N5 134°; N6-C7-C8-Cl9 -97°; N17-C18-C19-F20 122°	0.00
2	C1-P2-N4-N5 131°; N6-C7-C8-Cl9 -97°; N17-C18-C19-F20 120°	5.18
3	C1-P2-N4-N5 127°; N6-C7-C8-Cl9 -94°; N17-C18-C19-F20 -121°	5.38
4	C1-P2-N4-N5 -56°; N6-C7-C8-Cl9 -93°; N17-C18-C19-F20 120°	6.38

CP(C)[SiH2]Cc1ccc([N+](=O)[O-])cc1:

conformer	shape	energy above the lowest (kJ/mol)
1	C1-P2-Si4-C5 86°; P2-Si4-C5-C6 -51°; Si4-C5-C6-C7 -81°; C8-C9-N10-O11 179°	0.00
2	C1-P2-Si4-C5 -40°; P2-Si4-C5-C6 -57°; Si4-C5-C6-C7 -66°; C8-C9-N10-O11 -1°	5.67
3	C1-P2-Si4-C5 70°; P2-Si4-C5-C6 64°; Si4-C5-C6-C7 -90°; C8-C9-N10-O11 179°	5.87
4	C1-P2-Si4-C5 -173°; P2-Si4-C5-C6 -179°; Si4-C5-C6-C7 -90°; C8-C9-N10-O11 -180°	6.08